# Torsional energies of CBC(=O)O, computed (isolated molecules, the rest relaxed at each angle, atoms numbered as in the SMILES, hydrogens last, from a machine-learned potential, ±0.4 kJ/mol)

C1-B2-C3-O4 angle (degrees): torsional energy (kJ/mol)
- 0: 11
- 30: 7
- 60: 1
- 90: 0
- 120: 3
- 150: 8
- 180: 12
- 210: 8
- 240: 3
- 270: 0
- 300: 1
- 330: 7